Bonds broken and formed, calculated (gas phase, 298.15 K, bond dissociation enthalpies in kJ/mol, from a machine-learned potential, ±2 kJ/mol)

COc1ccc(N(C)C)s1 + O → CO + CN(C)c1ccc(O)s1: ΔH 24 kJ/mol
  broken: C-O in COc1ccc(N(C)C)s1 171, O-H in O 496
  formed: C-O in CO 384, O-H in CN(C)c1ccc(O)s1 259